## Deprotonation enthalpies, calculated (gas phase, 298.15 K, machine-learned potential, ±0.02 eV)

### CC(C)NC(N)=S

ion formed: atom; deprotonation enthalpy (eV)
- CC(C)[N-]C(N)=S: N; 14.962
- CC(C)NC([NH-])=S: N; 15.030

### CCNC(=S)NC(=O)O

- CCNC(=S)NC(=O)[O-]: O; 13.984
- CC[N-]C(=S)NC(=O)O: N; 14.152
- CCNC(=S)[N-]C(=O)O: N; 14.537

### CCNC(=S)NCF

- CCNC(=S)[N-]CF: N; 14.768
- CC[N-]C(=S)NCF: N; 14.784